Calculated enthalpies of isomers (isolated molecules, 298.15 K):

C5H8ClF (±0.7 kJ/mol):

| isomer | ΔH relative to the lowest isomer listed (kJ/mol) |
| --- | --- |
| FC[C@H]1CC[C@H]1Cl | 7 |
| FC[C@H]1CC[C@@H]1Cl | 0 |

C11H9FN2O (±1 kJ/mol):

| isomer | ΔH relative to the lowest isomer listed (kJ/mol) |
| --- | --- |
| N#Cc1ccc([C@H]2C(=O)N[C@H]2CF)cc1 | 1 |
| N#Cc1ccc([C@H]2C(=O)N[C@@H]2CF)cc1 | 0 |

C12H14O2 (±3 kJ/mol):

| isomer | ΔH relative to the lowest isomer listed (kJ/mol) |
| --- | --- |
| COC(=O)c1ccc(C2CCC2)cc1 | 0 |
| COc1ccc2c(C(C)C)coc2c1 | 12 |
| COc1c(C(C)=O)cccc1C1CC1 | 89 |
| C#Cc1ccc(OCC)c(CCO)c1 | 153 |

C13H19N (±3 kJ/mol):

| isomer | ΔH relative to the lowest isomer listed (kJ/mol) |
| --- | --- |
| CCC/C=C/c1cccc(N(C)C)c1 | 103 |
| CC(C)[C@H]1CC[C@@H]1c1ccc(N)cc1 | 59 |
| NC[C@H]1CCC[C@@H](c2ccccc2)C1 | 0 |
| CN(C)CCc1cccc(C2CC2)c1 | 150 |
| NC[C@H](CC1CCC1)c1ccccc1 | 101 |
| CC(C)(C)[N@]1C[C@@H]1Cc1ccccc1 | 116 |

C10H17ClO2 (±1 kJ/mol):

| isomer | ΔH relative to the lowest isomer listed (kJ/mol) |
| --- | --- |
| CC(C)[C@]1(C(=O)O)CCC[C@@H](Cl)C1 | 8 |
| CC(C)[C@]1(C(=O)O)CCC[C@H](Cl)C1 | 0 |

C9H12N2O3 (±3 kJ/mol):

| isomer | ΔH relative to the lowest isomer listed (kJ/mol) |
| --- | --- |
| CO[C@H](Nc1ccc(N)cc1)C(=O)O | 9 |
| COc1ccc([C@H](N)C[N+](=O)[O-])cc1 | 306 |
| NC(=O)N1C[C@H](O)CCc2cocc21 | 0 |